## Enthalpies of isomers (computed, gas phase, 298.15 K, from a machine-learned potential, ±0.2 kcal/mol)

### C8H13BO3

isomer,relative enthalpy (kcal/mol)
C=C[C@@H](O/C=C\B(O)O)C(=C)C,0.0
C=C[C@@H](O/C=C/B(O)O)C(=C)C,1.7

### C19H34N2O

isomer,relative enthalpy (kcal/mol)
C[C@@H](C(C)(C)N1CCCC1)[C@]12COCC[C@@H]1[C@@H]1CCC[C@H]1N2,31.6
C[C@@H](C(C)(C)N1CCCC1)[C@@]12COCC[C@@H]1[C@H]1CCC[C@H]1N2,0.0
C[C@@H](C(C)(C)N1CCCC1)[C@@]12COCC[C@@H]1[C@H]1CCC[C@@H]1N2,11.9
C[C@@H](C(C)(C)N1CCCC1)[C@@]12COCC[C@H]1[C@@H]1CCC[C@@H]1N2,9.1

### C11H18

isomer,relative enthalpy (kcal/mol)
C1C[C@@H]2C[C@H](C1)[C@H](C1CC1)C2,1.1
C1C[C@@H]2C[C@H](C1)[C@@H](C1CC1)C2,0.0

### C10H18O2

isomer,relative enthalpy (kcal/mol)
CCO[C@@H]1CC[C@@H]2C[C@H](C)O[C@H]21,0.0
CCO[C@@H]1CC[C@H]2C[C@H](C)O[C@@H]21,0.5
CCO[C@@H]1CC[C@H]2C[C@@H](C)O[C@@H]21,0.6
CCO[C@@H]1CC[C@@H]2C[C@@H](C)O[C@H]21,0.0

### C5H9BO3

isomer,relative enthalpy (kcal/mol)
CO[C@@H]1C=C(B(O)O)C1,27.5
OB(O)C/C=C\[C@@H]1CO1,20.5
OCCC1=C[C@@H]1B(O)O,39.9
C#CC[C@@H](CO)B(O)O,23.2
C=COCC(=C)B(O)O,15.4
C=CC[C@@H](C=O)B(O)O,0.0

### C9H20N2O2S

isomer,relative enthalpy (kcal/mol)
CCO[C@@]1(N)SCNC[C@@]1(C)CCO,1.2
CCO[C@@]1(N)SCNC[C@]1(C)CCO,0.0